Computed conformers (isolated molecules, atoms numbered as in the SMILES, hydrogens last, machine-learned potential, ±0.1 kcal/mol)

**O=C(O)[C@H]1CCC[C@@H]1Cl**

{"conformer": "1", "shape": "O1-C2-O3-H10 0°; O1-C2-C4-C5 -109°", "energy_above_the_lowest_kcal_per_mol": 0.00}
{"conformer": "2", "shape": "O1-C2-O3-H10 0°; O1-C2-C4-C5 -13°", "energy_above_the_lowest_kcal_per_mol": 0.17}
{"conformer": "3", "shape": "O1-C2-O3-H10 0°; O1-C2-C4-C5 -90°", "energy_above_the_lowest_kcal_per_mol": 0.41}
{"conformer": "4", "shape": "O1-C2-O3-H10 0°; O1-C2-C4-C5 104°", "energy_above_the_lowest_kcal_per_mol": 1.24}
{"conformer": "5", "shape": "O1-C2-O3-H10 -177°; O1-C2-C4-C5 2°", "energy_above_the_lowest_kcal_per_mol": 3.14}

**O=C(COCC[C@H]1C[C@H]2CCCC[C@H]2C[C@H]1CO)c1cccnn1**

{"conformer": "1", "shape": "O1-C2-C3-O4 -125°; C2-C3-O4-C5 65°; C3-O4-C5-C6 -170°; O4-C5-C6-C7 168°; C5-C6-C7-C8 139°; C6 on C7 axial; C10 on C9 axial; C13 on C14 equatorial; C17 on C16 equatorial; C8 on C9 equatorial; C15 on C14 axial", "energy_above_the_lowest_kcal_per_mol": 0.00}
{"conformer": "2", "shape": "O1-C2-C3-O4 0°; C2-C3-O4-C5 -79°; C3-O4-C5-C6 176°; O4-C5-C6-C7 -64°; C5-C6-C7-C8 173°", "energy_above_the_lowest_kcal_per_mol": 0.62}
{"conformer": "3", "shape": "O1-C2-C3-O4 -83°; C2-C3-O4-C5 -76°; C3-O4-C5-C6 -65°; O4-C5-C6-C7 -170°; C5-C6-C7-C8 69°; hydrogen bond O18-H···N23 2.00 Å", "energy_above_the_lowest_kcal_per_mol": 1.46}
{"conformer": "4", "shape": "O1-C2-C3-O4 -2°; C2-C3-O4-C5 75°; C3-O4-C5-C6 70°; O4-C5-C6-C7 52°; C5-C6-C7-C8 55°", "energy_above_the_lowest_kcal_per_mol": 2.69}
{"conformer": "5", "shape": "O1-C2-C3-O4 0°; C2-C3-O4-C5 -179°; C3-O4-C5-C6 -180°; O4-C5-C6-C7 -179°; C5-C6-C7-C8 74°", "energy_above_the_lowest_kcal_per_mol": 3.29}

**O=C(COCC[C@H]1C[C@H]2CCCC[C@H]2C[C@@H]1CO)c1cccnn1**

{"conformer": "1", "shape": "O1-C2-C3-O4 1°; C2-C3-O4-C5 -77°; C3-O4-C5-C6 -178°; O4-C5-C6-C7 175°; C5-C6-C7-C8 149°; C6 on C7 axial; C10 on C9 axial; C13 on C14 equatorial; C17 on C16 axial; C8 on C9 equatorial; C15 on C14 axial", "energy_above_the_lowest_kcal_per_mol": 0.00}
{"conformer": "2", "shape": "O1-C2-C3-O4 -7°; C2-C3-O4-C5 130°; C3-O4-C5-C6 -113°; O4-C5-C6-C7 59°; C5-C6-C7-C8 66°; C6 on C7 axial; C10 on C9 axial; C13 on C14 equatorial; C17 on C16 axial; C8 on C9 equatorial; C15 on C14 axial; hydrogen bond O18-H···O1 2.20 Å", "energy_above_the_lowest_kcal_per_mol": 1.68}
{"conformer": "3", "shape": "O1-C2-C3-O4 -2°; C2-C3-O4-C5 79°; C3-O4-C5-C6 180°; O4-C5-C6-C7 174°; C5-C6-C7-C8 58°", "energy_above_the_lowest_kcal_per_mol": 2.58}
{"conformer": "4", "shape": "O1-C2-C3-O4 2°; C2-C3-O4-C5 -168°; C3-O4-C5-C6 -69°; O4-C5-C6-C7 179°; C5-C6-C7-C8 52°; C6 on C7 axial; C10 on C9 axial; C13 on C14 equatorial; C17 on C16 axial; C8 on C9 equatorial; C15 on C14 axial", "energy_above_the_lowest_kcal_per_mol": 2.68}
{"conformer": "5", "shape": "O1-C2-C3-O4 2°; C2-C3-O4-C5 -176°; C3-O4-C5-C6 -177°; O4-C5-C6-C7 179°; C5-C6-C7-C8 164°", "energy_above_the_lowest_kcal_per_mol": 4.46}

**O=C(COCC[C@H]1C[C@H]2CCCC[C@@H]2C[C@H]1CO)c1cccnn1**

{"conformer": "1", "shape": "O1-C2-C3-O4 1°; C2-C3-O4-C5 -77°; C3-O4-C5-C6 -178°; O4-C5-C6-C7 -60°; C5-C6-C7-C8 178°; C6 on C7 equatorial; C10 on C9 equatorial; C13 on C14 equatorial; C17 on C16 axial; C8 on C9 equatorial; C15 on C14 equatorial", "energy_above_the_lowest_kcal_per_mol": 0.00}
{"conformer": "2", "shape": "O1-C2-C3-O4 2°; C2-C3-O4-C5 -79°; C3-O4-C5-C6 168°; O4-C5-C6-C7 -74°; C5-C6-C7-C8 77°; C6 on C7 equatorial; C10 on C9 equatorial; C13 on C14 equatorial; C17 on C16 axial; C8 on C9 equatorial; C15 on C14 equatorial", "energy_above_the_lowest_kcal_per_mol": 0.98}
{"conformer": "3", "shape": "O1-C2-C3-O4 -1°; C2-C3-O4-C5 75°; C3-O4-C5-C6 64°; O4-C5-C6-C7 47°; C5-C6-C7-C8 60°; C6 on C7 equatorial; C10 on C9 equatorial; C13 on C14 equatorial; C17 on C16 axial; C8 on C9 equatorial; C15 on C14 equatorial", "energy_above_the_lowest_kcal_per_mol": 2.43}
{"conformer": "4", "shape": "O1-C2-C3-O4 4°; C2-C3-O4-C5 -79°; C3-O4-C5-C6 -179°; O4-C5-C6-C7 -179°; C5-C6-C7-C8 172°; C6 on C7 equatorial; C10 on C9 equatorial; C13 on C14 equatorial; C17 on C16 axial; C8 on C9 equatorial; C15 on C14 equatorial", "energy_above_the_lowest_kcal_per_mol": 2.70}
{"conformer": "5", "shape": "O1-C2-C3-O4 -113°; C2-C3-O4-C5 60°; C3-O4-C5-C6 59°; O4-C5-C6-C7 50°; C5-C6-C7-C8 63°; C6 on C7 equatorial; C10 on C9 equatorial; C13 on C14 equatorial; C17 on C16 axial; C8 on C9 equatorial; C15 on C14 equatorial", "energy_above_the_lowest_kcal_per_mol": 4.78}

**O=C(COCC[C@H]1C[C@H]2CCCC[C@@H]2C[C@@H]1CO)c1cccnn1**

{"conformer": "1", "shape": "O1-C2-C3-O4 -7°; C2-C3-O4-C5 167°; C3-O4-C5-C6 -72°; O4-C5-C6-C7 -36°; C5-C6-C7-C8 168°; C6 on C7 equatorial; C10 on C9 equatorial; C13 on C14 equatorial; C17 on C16 equatorial; C8 on C9 equatorial; C15 on C14 equatorial; hydrogen bond O18-H···O1 2.26 Å; hydrogen bond O18-H···O4 2.13 Å", "energy_above_the_lowest_kcal_per_mol": 0.00}
{"conformer": "2", "shape": "O1-C2-C3-O4 -125°; C2-C3-O4-C5 -133°; C3-O4-C5-C6 164°; O4-C5-C6-C7 176°; C5-C6-C7-C8 -70°; C6 on C7 equatorial; C10 on C9 equatorial; C13 on C14 equatorial; C17 on C16 equatorial; C8 on C9 equatorial; C15 on C14 equatorial", "energy_above_the_lowest_kcal_per_mol": 1.92}
{"conformer": "3", "shape": "O1-C2-C3-O4 4°; C2-C3-O4-C5 -78°; C3-O4-C5-C6 179°; O4-C5-C6-C7 71°; C5-C6-C7-C8 -71°; C6 on C7 equatorial; C10 on C9 equatorial; C13 on C14 equatorial; C17 on C16 equatorial; C8 on C9 equatorial; C15 on C14 equatorial", "energy_above_the_lowest_kcal_per_mol": 2.07}
{"conformer": "4", "shape": "O1-C2-C3-O4 -112°; C2-C3-O4-C5 64°; C3-O4-C5-C6 63°; O4-C5-C6-C7 49°; C5-C6-C7-C8 49°; C6 on C7 equatorial; C10 on C9 equatorial; C13 on C14 equatorial; C17 on C16 equatorial; C8 on C9 equatorial; C15 on C14 equatorial", "energy_above_the_lowest_kcal_per_mol": 3.93}
{"conformer": "5", "shape": "O1-C2-C3-O4 -109°; C2-C3-O4-C5 71°; C3-O4-C5-C6 71°; O4-C5-C6-C7 57°; C5-C6-C7-C8 -77°; C6 on C7 equatorial; C10 on C9 equatorial; C13 on C14 equatorial; C17 on C16 equatorial; C8 on C9 equatorial; C15 on C14 equatorial", "energy_above_the_lowest_kcal_per_mol": 4.46}

**OB(O)c1onc2c(OC(F)(F)F)cnnc12**

{"conformer": "1", "shape": "H18-O1-B2-O3 0°; O1-B2-O3-H19 180°; O1-B2-C4-O5 -179°; C7-C8-O9-C10 -9°; C8-O9-C10-F11 67°", "energy_above_the_lowest_kcal_per_mol": 0.00}
{"conformer": "2", "shape": "H18-O1-B2-O3 0°; O1-B2-O3-H19 0°; O1-B2-C4-O5 -2°; C7-C8-O9-C10 178°; C8-O9-C10-F11 -180°", "energy_above_the_lowest_kcal_per_mol": 2.11}